Computed positions (Å) and forces (eV/Å, ±0.009), distorted molecules. Atoms in the order of the SMILES, hydrogens last

O=C(CF)C(=O)CS

Energy above the relaxed shape: 1.191 eV

atom,x (Å),y (Å),z (Å),Fx (eV/Å),Fy (eV/Å),Fz (eV/Å)
O1,-0.277,1.624,0.375,-0.394,-2.777,-0.793
C2,-0.611,0.443,0.151,-0.581,3.291,1.554
C3,-2.008,-0.085,0.758,3.287,0.749,-2.854
F4,-2.594,0.890,1.420,-0.733,0.830,0.796
C5,0.238,-0.542,-0.665,-1.490,2.092,2.008
O6,-0.284,-1.568,-0.890,-1.553,-3.473,-1.055
C7,1.571,-0.222,-1.006,0.124,7.594,3.963
S8,2.645,-0.210,0.540,-0.848,0.812,-0.373
H9,-2.526,-0.399,-0.122,-0.944,-0.319,-0.248
H10,-1.695,-0.899,1.329,-0.143,-1.445,1.365
H11,1.641,0.820,-1.464,-0.095,-1.289,0.667
H12,1.975,-0.841,-1.584,3.128,-5.247,-4.736
H13,2.233,1.027,0.977,0.243,-0.821,-0.297

Bond to hydrogen, length, relaxed length, force on H away from its neighbour:
C3–H9 1.068 1.090 0.756
C3–H10 1.042 1.091 1.833
C7–H11 1.140 1.086 -1.452
C7–H12 0.938 1.085 7.725
S8–H13 1.375 1.336 -0.906

C/C=C/c1cccs1

Energy above the relaxed shape: 1.340 eV

atom,x (Å),y (Å),z (Å),Fx (eV/Å),Fy (eV/Å),Fz (eV/Å)
C1,-2.782,-1.415,-0.697,0.209,0.008,0.549
C2,-1.326,-0.977,-0.791,-2.350,2.424,4.606
C3,-0.782,-0.205,0.202,0.676,-0.370,0.929
C4,0.607,0.361,0.246,-1.514,-0.483,-0.851
C5,1.238,1.078,1.271,-3.632,-2.422,-1.332
C6,2.470,1.407,0.937,5.099,0.383,-4.286
C7,2.930,1.047,-0.417,-7.585,-1.380,5.143
S8,1.563,0.202,-1.174,1.397,0.946,1.071
H9,-3.434,-0.988,-1.483,0.486,-0.134,0.366
H10,-2.774,-2.491,-0.814,-0.406,-0.341,-0.095
H11,-3.239,-1.194,0.314,0.675,-0.094,-1.143
H12,-0.817,-1.014,-1.651,1.695,-0.687,-3.295
H13,-1.290,-0.046,1.187,0.071,-0.229,-1.122
H14,0.722,1.202,2.178,-0.229,0.386,1.072
H15,3.167,1.894,1.543,0.779,0.777,0.983
H16,3.723,1.267,-0.923,4.629,1.217,-2.596

Bond to hydrogen, length, relaxed length, force on H away from its neighbour:
C1–H9 1.107 1.091 -0.598
C1–H10 1.082 1.090 0.346
C1–H11 1.131 1.089 -1.313
C2–H12 1.000 1.086 3.722
C3–H13 1.120 1.085 -1.052
C5–H14 1.051 1.081 1.083
C6–H15 1.044 1.078 1.453
C7–H16 0.966 1.077 5.437

N#C[C@@](O)(CO)C(F)(F)F

Energy above the relaxed shape: 0.411 eV

atom,x (Å),y (Å),z (Å),Fx (eV/Å),Fy (eV/Å),Fz (eV/Å)
N1,-2.550,0.955,0.485,0.009,-0.040,-0.055
C2,-1.475,0.609,0.239,-0.207,0.373,0.500
C3,-0.100,0.204,-0.111,-0.677,0.769,0.634
O4,0.699,1.319,-0.409,-0.085,-0.193,-0.076
C5,0.574,-0.502,1.070,0.101,-0.184,-0.032
O6,0.619,0.340,2.188,-0.067,0.009,-0.069
C7,-0.285,-0.682,-1.301,5.058,-1.966,-1.618
F8,-0.666,-0.077,-2.385,-1.070,0.583,-0.314
F9,-0.930,-1.784,-1.089,-1.209,-0.234,0.317
F10,1.050,-1.155,-1.660,-1.834,0.823,0.763
H11,0.239,1.890,-1.031,0.010,0.039,-0.025
H12,0.000,-1.383,1.346,0.011,0.003,0.002
H13,1.569,-0.806,0.739,-0.054,0.015,-0.029
H14,1.136,1.114,1.953,0.015,0.005,0.003

Bond to hydrogen, length, relaxed length, force on H away from its neighbour:
O4–H11 0.962 0.962 0.035
C5–H12 1.087 1.087 -0.008
C5–H13 1.092 1.092 -0.045
O6–H14 0.960 0.960 0.011

Oc1cccnc1[C@@H]1CO1

Energy above the relaxed shape: 1.529 eV

atom,x (Å),y (Å),z (Å),Fx (eV/Å),Fy (eV/Å),Fz (eV/Å)
O1,0.322,1.701,-1.128,-0.598,-0.142,0.085
C2,-0.326,0.571,-0.759,0.221,0.374,-0.082
C3,-1.613,0.360,-1.240,-0.055,-0.051,-0.006
C4,-2.281,-0.797,-0.877,0.042,0.015,0.007
C5,-1.639,-1.715,-0.053,0.034,-0.003,0.033
N6,-0.406,-1.524,0.415,-0.030,-0.095,-0.002
C7,0.235,-0.400,0.084,0.104,0.026,0.068
C8,1.578,-0.258,0.705,1.474,1.672,-1.435
C9,1.935,0.903,1.522,0.421,-0.966,-2.333
O10,2.609,0.728,-0.212,-2.593,-0.977,4.564
H11,1.243,1.622,-0.828,0.467,-0.181,-0.033
H12,-2.055,1.100,-1.890,0.003,0.004,-0.001
H13,-3.280,-0.993,-1.235,-0.018,-0.005,-0.010
H14,-2.124,-2.636,0.238,-0.001,-0.001,0.005
H15,2.070,-1.199,0.913,-0.003,0.073,-0.021
H16,1.210,1.698,1.643,0.231,0.170,-0.430
H17,2.677,0.799,2.301,0.300,0.088,-0.409

Bond to hydrogen, length, relaxed length, force on H away from its neighbour:
O1–H11 0.972 0.972 0.447
C3–H12 1.080 1.080 0.002
C4–H13 1.079 1.079 0.021
C5–H14 1.081 1.081 0.003
C8–H15 1.082 1.082 -0.069
C9–H16 1.083 1.083 -0.078
C9–H17 1.081 1.081 -0.097

C#CC/C(O)=C\c1ccccc1

Energy above the relaxed shape: 9.007 eV

atom,x (Å),y (Å),z (Å),Fx (eV/Å),Fy (eV/Å),Fz (eV/Å)
C1,2.080,3.095,0.645,21.784,8.787,1.176
C2,1.053,2.791,0.633,-18.440,-6.893,-1.485
C3,-0.204,2.176,0.409,-5.204,2.201,3.921
C4,-0.638,1.137,1.426,0.414,-1.033,2.358
O5,-1.019,1.916,2.680,1.265,-6.754,0.283
C6,-0.604,-0.308,1.367,-0.242,9.130,0.998
C7,-0.326,-0.963,0.228,8.298,7.246,-3.120
C8,-0.890,-1.965,-0.186,-5.597,-9.577,-4.157
C9,-0.818,-2.838,-1.408,5.128,6.637,2.509
C10,0.277,-2.505,-2.122,1.776,3.615,-3.119
C11,1.048,-0.960,-1.879,-6.197,-4.521,5.848
C12,0.779,-0.322,-0.617,-8.297,-10.394,-6.999
H13,3.022,3.753,0.771,-2.069,-2.032,-0.409
H14,-0.570,1.796,-0.478,0.422,-0.201,-2.529
H15,-1.130,3.094,0.716,2.598,-2.353,-1.082
H16,-0.965,1.018,3.366,-0.462,4.137,-2.285
H17,-0.866,-0.757,2.198,-1.613,-2.400,3.958
H18,-1.593,-2.340,0.475,-1.697,-0.772,1.307
H19,-1.289,-3.682,-1.509,-2.844,-4.318,-0.370
H20,0.575,-3.016,-3.118,-0.392,0.794,1.906
H21,1.771,-0.762,-2.510,3.540,1.138,-2.881
H22,1.451,0.193,-0.330,7.826,7.562,4.174

Bond to hydrogen, length, relaxed length, force on H away from its neighbour:
C1–H13 1.156 1.062 -2.887
C3–H14 1.032 1.088 2.098
C3–H15 1.340 1.092 -3.656
O5–H16 1.131 0.960 -4.691
C6–H17 0.980 1.086 4.886
C8–H18 1.035 1.083 2.267
C9–H19 0.972 1.081 5.167
C10–H20 1.158 1.080 -2.090
C11–H21 0.980 1.082 4.697
C12–H22 0.894 1.081 11.579

C#CCOB(O)O

Energy above the relaxed shape: 2.296 eV

atom,x (Å),y (Å),z (Å),Fx (eV/Å),Fy (eV/Å),Fz (eV/Å)
C1,-0.738,1.856,-1.436,-0.226,0.504,-1.266
C2,-0.102,0.810,-1.488,-0.366,-0.539,1.384
C3,0.574,-0.529,-1.151,-12.100,1.128,9.628
O4,1.154,-0.586,0.178,0.423,-0.048,-2.108
B5,0.445,-0.548,1.324,-5.849,2.523,-4.358
O6,-0.949,-0.100,1.343,2.531,-1.270,1.713
O7,0.905,-0.974,2.406,2.271,-1.750,6.005
H8,-1.280,2.795,-1.730,0.963,-1.571,0.758
H9,-0.211,-1.453,-1.308,1.657,2.402,0.520
H10,1.197,-0.633,-1.750,10.561,-1.982,-9.238
H11,-1.322,0.208,0.552,-0.368,0.655,-1.565
H12,0.395,-0.864,3.239,0.503,-0.051,-1.471

Bond to hydrogen, length, relaxed length, force on H away from its neighbour:
C1–H8 1.123 1.062 -1.976
C3–H9 1.223 1.092 -2.946
C3–H10 0.870 1.088 14.152
O6–H11 0.927 0.959 1.701
O7–H12 0.983 0.957 -1.513

Cc1ccc(/C=C/N(C)CC#N)cc1

Energy above the relaxed shape: 6.103 eV

atom,x (Å),y (Å),z (Å),Fx (eV/Å),Fy (eV/Å),Fz (eV/Å)
C1,2.242,3.553,-2.786,0.277,4.471,6.355
C2,1.571,2.458,-1.915,2.004,0.610,-0.680
C3,2.426,1.462,-1.341,0.810,-1.549,-1.434
C4,1.889,0.300,-0.827,-1.549,0.727,2.094
C5,0.410,0.252,-0.585,5.573,-3.502,0.026
C6,-0.185,-0.879,0.011,3.636,-3.131,0.536
C7,-1.262,-0.793,0.673,-4.325,-5.045,4.630
N8,-2.064,-1.923,1.469,3.685,0.082,-2.882
C9,-2.693,-1.621,2.819,3.067,3.977,-4.908
C10,-1.244,-3.195,1.408,-5.438,0.826,-1.136
C11,-0.156,-3.317,2.180,11.772,1.204,10.801
N12,0.820,-3.214,3.049,-7.620,-0.981,-6.975
C13,-0.367,1.124,-1.070,-3.810,8.305,-4.510
C14,0.233,2.375,-1.757,-1.479,-2.884,1.460
H15,2.353,3.312,-3.783,0.360,-0.290,-1.944
H16,1.589,4.635,-2.567,1.647,-3.103,-1.234
H17,3.359,3.952,-2.186,-3.115,-1.580,-2.180
H18,3.524,1.418,-1.617,-1.354,0.548,0.667
H19,2.504,-0.441,-0.273,-0.407,0.408,-0.879
H20,0.412,-1.805,0.181,-0.236,0.828,-0.458
H21,-1.988,-0.129,0.738,-2.240,4.164,-0.186
H22,-3.276,-0.738,2.503,0.277,-0.090,1.216
H23,-1.900,-1.512,3.488,0.564,0.446,1.778
H24,-3.287,-2.388,2.884,-3.300,-4.075,1.408
H25,-0.920,-3.504,0.459,-0.180,0.278,-2.008
H26,-1.979,-3.934,1.678,-0.191,-0.769,0.286
H27,-1.514,1.066,-1.105,2.014,-0.025,0.307
H28,-0.395,3.136,-2.168,-0.442,0.147,-0.150

Bond to hydrogen, length, relaxed length, force on H away from its neighbour:
C1–H15 1.032 1.089 1.985
C1–H16 1.283 1.090 -3.667
C1–H17 1.329 1.089 -4.076
C3–H18 1.133 1.084 -1.496
C4–H19 1.111 1.083 -0.936
C6–H20 1.115 1.083 -0.884
C7–H21 0.986 1.083 4.441
C9–H22 1.104 1.087 -0.566
C9–H23 1.043 1.095 1.616
C9–H24 0.972 1.088 5.325
C10–H25 1.049 1.089 1.679
C10–H26 1.077 1.090 0.730
C13–H27 1.149 1.082 -2.019
C14–H28 1.069 1.083 0.422

C=C/C=C\[C@@H](OC=C)C1CCC1

Energy above the relaxed shape: 9.930 eV

atom,x (Å),y (Å),z (Å),Fx (eV/Å),Fy (eV/Å),Fz (eV/Å)
C1,-4.113,0.923,0.165,-9.039,-2.672,0.651
C2,-2.933,0.656,0.079,13.175,-1.450,0.916
C3,-2.246,-0.826,0.134,-0.647,2.420,1.942
C4,-0.881,-1.036,0.390,-6.894,13.510,-0.632
C5,0.172,0.088,0.250,5.515,-11.443,-5.075
O6,1.495,-0.380,1.043,-5.093,2.316,-0.985
C7,1.174,-0.102,2.347,2.593,-2.365,-1.290
C8,0.118,0.265,3.017,-1.775,0.023,-4.836
C9,0.842,0.081,-1.404,-13.167,-3.009,2.848
C10,1.625,-1.107,-1.791,-8.519,-9.150,1.435
C11,2.751,-0.497,-1.541,12.170,6.035,-1.489
C12,1.921,0.829,-1.502,9.926,8.847,1.124
H13,-4.928,0.140,0.275,1.034,0.890,-0.477
H14,-4.408,1.871,0.223,-1.423,3.599,0.251
H15,-2.158,1.696,0.287,-1.926,-3.300,-1.144
H16,-3.122,-1.529,0.392,1.922,0.390,-0.984
H17,-0.511,-1.822,0.283,5.303,-12.653,-0.735
H18,-0.179,0.903,0.490,-2.528,8.629,2.574
H19,1.996,-0.586,2.799,0.976,0.424,1.671
H20,-0.830,0.557,2.648,-0.575,0.236,-0.689
H21,0.268,0.469,3.939,0.908,0.766,6.241
H22,-0.203,0.331,-2.004,2.654,-0.451,1.184
H23,1.393,-1.606,-2.676,-0.074,0.406,-2.422
H24,1.501,-2.126,-1.230,-0.255,1.624,0.212
H25,3.378,-0.676,-0.616,-1.112,0.050,-1.078
H26,3.527,-0.495,-2.499,-1.423,-0.068,2.429
H27,1.979,1.570,-2.340,0.125,-1.215,0.044
H28,2.379,1.659,-0.627,-1.851,-2.392,-1.686

Bond to hydrogen, length, relaxed length, force on H away from its neighbour:
C1–H13 1.136 1.083 -1.402
C1–H14 0.995 1.081 3.867
C2–H15 1.314 1.083 -3.930
C3–H16 1.152 1.084 -1.919
C4–H17 0.875 1.083 13.694
C5–H18 0.919 1.094 9.288
C7–H19 1.056 1.080 1.281
C8–H20 1.058 1.078 0.820
C8–H21 0.956 1.077 6.324
C9–H22 1.231 1.090 -2.922
C10–H23 1.042 1.088 1.879
C10–H24 1.170 1.088 -1.286
C11–H25 1.132 1.087 -1.505
C11–H26 1.233 1.087 -2.783
C12–H27 1.120 1.088 -0.830
C12–H28 1.290 1.089 -3.340